**Reaction enthalpies from bond strengths (computed, isolated molecules, 298.15 K, bond dissociation enthalpies in kJ/mol, ±1.9 kJ/mol)**

CC(F)CCBr + water (O) → methanol (CO) + FCCCBr; broken C-C in CC(F)CCBr 389.9, O-H in water (O) 496.4; formed C-O in methanol (CO) 384.1, C-H in FCCCBr 419.4; ΔH 886.3 - 803.5 = 82.8 kJ/mol

CC(F)CCC#N + hydrogen fluoride (F) → CC(F)CCF + hydrogen cyanide (C#N); broken C-C in CC(F)CCC#N 507.9, F-H in hydrogen fluoride (F) 570.3; formed C-F in CC(F)CCF 474.2, C-H in hydrogen cyanide (C#N) 528.3; ΔH 1078.2 - 1002.5 = 75.7 kJ/mol

CC(F)CCC=O + hydrogen chloride (Cl) → O=CCl + CCC(C)F; broken C-C in CC(F)CCC=O 353.8, Cl-H in hydrogen chloride (Cl) 431.1; formed C-Cl in O=CCl 347.1, C-H in CCC(C)F 425.5; ΔH 784.9 - 772.6 = 12.3 kJ/mol

CC(F)CCS + water (O) → CC(F)CCO + hydrogen sulfide (S); broken C-S in CC(F)CCS 313.7, O-H in water (O) 496.4; formed C-O in CC(F)CCO 396.9, S-H in hydrogen sulfide (S) 380.5; ΔH 810.1 - 777.4 = 32.7 kJ/mol

CC(N)CCCc1ccccc1 + hydrogen ([H][H]) → NCCCCc1ccccc1 + methane (C); broken C-C in CC(N)CCCc1ccccc1 347.4, H-H in hydrogen ([H][H]) 435.4; formed C-H in NCCCCc1ccccc1 383.8, C-H in methane (C) 438.0; ΔH 782.8 - 821.8 = -39.0 kJ/mol